# Enthalpies of isomers (calculated, gas phase, 298.15 K)

## C6H5F3O2S2 (±2 kJ/mol)

isomer,ΔH relative to the lowest isomer listed (kJ/mol)
CS(=O)(=O)c1ccc(C(F)(F)F)s1,5
CS(=O)(=O)c1cscc1C(F)(F)F,0

## C17H30N2O4 (±1.4 kJ/mol)

isomer,ΔH relative to the lowest isomer listed (kJ/mol)
N[C@H]1N[C@H](CO[C@H]2C[C@@H]3C[C@@H]4C[C@H]4OC[C@@H]3O2)CC[C@H]1CCO,54
N[C@H]1N[C@H](CO[C@H]2C[C@@H]3C[C@H]4C[C@@H]4OC[C@H]3O2)CC[C@H]1CCO,48
N[C@H]1N[C@H](CO[C@@H]2C[C@@H]3C[C@@H]4C[C@@H]4OC[C@@H]3O2)CC[C@H]1CCO,0

## C10H13FO3S (±1 kJ/mol)

isomer,ΔH relative to the lowest isomer listed (kJ/mol)
CO[C@](O)(Cc1ccc(F)cc1)[S@@](C)=O,3
CO[C@](O)(Cc1ccc(F)cc1)[S@](C)=O,0

## C7H11NO4S (±2 kJ/mol)

isomer,ΔH relative to the lowest isomer listed (kJ/mol)
CS(=O)(=O)/C=N/OC(=O)CC1CC1,420
C=CCCC(=O)O/N=C/S(C)(=O)=O,394
CC(=O)C/C=N\OC(=O)C[S@](C)=O,341
C=CO[C@H](/C=C/C(N)=O)S(C)(=O)=O,261
C=C[C@H](O/C=C/C(N)=O)S(C)(=O)=O,258
C=C[C@H](O/C=C\S(C)(=O)=O)C(N)=O,253
CC(=O)N/C=C\[C@H](C=O)S(C)(=O)=O,186
CC(=O)N/C=C\C(=O)OC[S@](C)=O,161
C[C@H](CS(C)(=O)=O)OC(=O)CC#N,149
CS(=O)(=O)C/C=C/C(=O)CC(N)=O,149
CS(=O)(=O)CC(=O)/C=C/CC(N)=O,147
CC(=O)NCSC(=O)CCC(=O)O,0

## C4H8O2Si (±1.4 kJ/mol)

isomer,ΔH relative to the lowest isomer listed (kJ/mol)
C#CC[SiH2]OCO,72
CC(=O)/C=C(\O)[SiH3],45
O=C1C[C@H]([SiH3])CO1,5
O=C1OCC[C@H]1[SiH3],0

## C17H22F3NO3 (±1.4 kJ/mol)

isomer,ΔH relative to the lowest isomer listed (kJ/mol)
CC(C)(C)c1ccc2c(c1)[C@]1([C@@H](O)OC(F)(F)F)CCOC[C@H]1N2,49
CC(C)(C)c1ccc2c(c1)[C@]1([C@H](O)OC(F)(F)F)CCOC[C@H]1N2,49
CC(C)(C)c1ccc2c(c1)[C@]1([C@H](O)OC(F)(F)F)CCOC[C@@H]1N2,2
CC(C)(C)c1ccc2c(c1)[C@]1([C@@H](O)OC(F)(F)F)CCOC[C@@H]1N2,0

## C17H21N3O3 (±1.4 kJ/mol)

isomer,ΔH relative to the lowest isomer listed (kJ/mol)
O=C[C@H]1CCCON(CC[C@H](O)c2cccc3ncncc23)C1,11
O=C[C@H]1CCCON(CC[C@@H](O)c2cccc3ncncc23)C1,0

## C8H9F3O2 (±1 kJ/mol)

isomer,ΔH relative to the lowest isomer listed (kJ/mol)
FC(F)(F)O/C(=C/[C@H]1CO1)C1CC1,5
FC(F)(F)O/C(=C\[C@H]1CO1)C1CC1,0